Computed isomers (gas phase, 298.15 K)

C10H16N6O4S (±0.3 kcal/mol)

isomer: enthalpy above the lowest of these (kcal/mol)
COC(=O)[C@@]12CNc3n[nH]nc3[C@@H]1NC[C@H](S(N)(=O)=O)C2: 0.0
COC(=O)[C@@]12CNc3n[nH]nc3[C@@H]1NC[C@@H](S(N)(=O)=O)C2: 0.6
COC(=O)[C@@]12CNc3n[nH]nc3[C@H]1NC[C@H](S(N)(=O)=O)C2: 1.8
COC(=O)[C@@]12CNc3n[nH]nc3[C@H]1NC[C@@H](S(N)(=O)=O)C2: 7.9

C5H8BrF3 (±0.4 kcal/mol)

C[C@@H](CCBr)C(F)(F)F: 0.0
C[C@@H](CBr)CC(F)(F)F: 0.3
FC(F)(F)CCCCBr: 1.1
CC[C@@H](Br)CC(F)(F)F: 1.2
CCC[C@@H](Br)C(F)(F)F: 4.2
FC[C@@H](Br)CCC(F)F: 14.7

C5H8O4 (±0.4 kcal/mol)

O=C(CO)OC[C@@H]1CO1: 0.0
CCC(=O)OOC(C)=O: 9.9
CC(=O)CCC(=O)OO: 16.2
COOC(=O)CC(C)=O: 29.8
CC(=O)OOC[C@@H]1CO1: 54.6

C10H17NO2 (±0.2 kcal/mol)

CC(=O)[C@@H]1CCC[C@H]2CCO[C@H]2N1: 0.0
CC(=O)[C@@H]1CCC[C@@H]2CCO[C@@H]2N1: 1.0
CC(=O)[C@@H]1CCC[C@H]2CCO[C@@H]2N1: 3.4
CC(=O)[C@@H]1CCC[C@@H]2CCO[C@H]2N1: 4.5

C5H9ClS (±0.17 kcal/mol)

S[C@@H]1CCC[C@H]1Cl: 0.0
S[C@@H]1CCC[C@@H]1Cl: 0.3

C10H19N7 (±0.3 kcal/mol)

C[C@@H]1CCCC[C@@H]1/N=N/[C@@H](N)Nc1c[nH]nn1: 0.0
C[C@@H]1CCCC[C@@H]1/N=N/[C@H](N)Nc1c[nH]nn1: 3.1

C9H15F3N2O3S (±0.8 kcal/mol)

CC(=O)N[C@@H]1CC[C@H](S(N)(=O)=O)[C@@H](C(F)(F)F)C1: 0.0
CS(=O)(=O)[C@@H]1[C@@H]2NCN[C@@H]2CC[C@@H]1OC(F)(F)F: 32.6

C4H6BNO2 (±0.18 kcal/mol)

C/C(C#N)=C/B(O)O: 0.0
C/C(C#N)=C\B(O)O: 3.1